Calculated bond strengths (gas phase, 298.15 K, ±2 kJ/mol)

C=Cc1nc(C(N)=O)co1:

bond: radicals formed; bond dissociation enthalpy (kJ/mol)
- C-C: vinyl radical, [CH]=C + NC(=O)c1co[c]n1; 527.7
- C-C: C=Cc1n[c]co1 + N[C]=O; 461.5
- C-N: C=Cc1nc([C]=O)co1 + amino radical, [NH2]; 434.8
- C-H: [CH]=Cc1nc(C(N)=O)co1 + hydrogen atom, [H]; 472.4
- C-H: C=[C]c1nc(C(N)=O)co1 + hydrogen atom, [H]; 452.5
- N-H: C=Cc1nc(C([NH])=O)co1 + hydrogen atom, [H]; 484.7
- C-H: C=Cc1nc(C(N)=O)[c]o1 + hydrogen atom, [H]; 513.8

C=Cc1nc(CC)co1:

- C-C: vinyl radical, [CH]=C + CCc1co[c]n1; 523.4
- C-C: C=Cc1n[c]co1 + ethyl radical, [CH2]C; 462.5
- C-C: [CH2]c1coc(C=C)n1 + methyl radical, [CH3]; 330.3
- C-H: [CH]=Cc1nc(CC)co1 + hydrogen atom, [H]; 472.2
- C-H: C=[C]c1nc(CC)co1 + hydrogen atom, [H]; 450.9
- C-H: C=Cc1nc([CH]C)co1 + hydrogen atom, [H]; 369.8
- C-H: [CH2]Cc1coc(C=C)n1 + hydrogen atom, [H]; 427.1
- C-H: C=Cc1nc(CC)[c]o1 + hydrogen atom, [H]; 506.8

C=Cc1nc(CN)co1:

- C-C: vinyl radical, [CH]=C + NCc1co[c]n1; 524.1
- C-C: C=Cc1n[c]co1 + [CH2]N; 433.9
- C-N: [CH2]c1coc(C=C)n1 + amino radical, [NH2]; 312.7
- C-H: [CH]=Cc1nc(CN)co1 + hydrogen atom, [H]; 472.4
- C-H: C=[C]c1nc(CN)co1 + hydrogen atom, [H]; 451.5
- C-H: C=Cc1nc([CH]N)co1 + hydrogen atom, [H]; 340.5
- N-H: C=Cc1nc(C[NH])co1 + hydrogen atom, [H]; 421.4
- C-H: C=Cc1nc(CN)[c]o1 + hydrogen atom, [H]; 507.2